Reaction thermochemistry (calculated, gas phase, 298.15 K, ±0.03 eV)

reaction,type,ΔH (eV)
NCc1cccc(N)n1 + ClCl (chlorine) -> Nc1cccc(C(N)Cl)n1 + Cl (hydrogen chloride),chlorination of a saturated carbon,-1.505
NCc1cccc(N)n1 + ClCl (chlorine) -> NCc1nc(N)ccc1Cl + Cl (hydrogen chloride),chlorination of the aromatic ring,-1.220
NCc1cccc(N)n1 + ClCl (chlorine) -> NCc1cc(Cl)cc(N)n1 + Cl (hydrogen chloride),chlorination of the aromatic ring,-1.261
NCc1cccc(N)n1 + O[N+](=O)[O-] (nitric acid) -> NCc1ccc([N+](=O)[O-])c(N)n1 + O (water),nitration of the aromatic ring with nitric acid,-1.379
NCc1cccc(N)n1 + O[N+](=O)[O-] (nitric acid) -> NCc1nc(N)ccc1[N+](=O)[O-] + O (water),nitration of the aromatic ring with nitric acid,-1.222
C=CC(O)NC(C)=O + O (water) -> C=CC(N)O + CC(=O)O (acetic acid),hydrolysis of the C(=O)-N bond,0.236
C=CC(O)NC(C)=O + Br (hydrogen bromide) -> CC(=O)NC(O)C(C)Br,addition of hydrogen bromide to the C=C bond,-0.862
C=CC(O)NC(C)=O + Cl (hydrogen chloride) -> CC(=O)NC(O)C(C)Cl,addition of hydrogen chloride to the C=C bond,-0.809
C=CC(O)NC(C)=O + C (methane) -> C=CC(O)NC=O + CC (ethane),exchange of groups with methane,0.407
C=CC(O)NC(C)=O + C (methane) -> C=C (ethylene) + CC(=O)NC(C)O,exchange of groups with methane,0.131
C=CC(O)NC(C)=O + O (water) -> CC(=O)NC(O)C(C)O,addition of water to the C=C bond,-0.701
C=CC(O)NC(C)=O + ClCl (chlorine) -> C=CC(O)(Cl)NC(C)=O + Cl (hydrogen chloride),chlorination of a saturated carbon,-1.370
C=CC(O)NC(C)=O -> C=CC(=O)NC(C)=O + [H][H] (hydrogen),loss of hydrogen from the alcohol,0.342
NC(=O)C=CCC1CC1 + Cl (hydrogen chloride) -> NC(=O)C(Cl)CCC1CC1,addition of hydrogen chloride to the C=C bond,-0.582
NC(=O)C=CCC1CC1 + Br (hydrogen bromide) -> NC(=O)CC(Br)CC1CC1,addition of hydrogen bromide to the C=C bond,-0.718
NC(=O)C=CCC1CC1 + O (water) -> N (ammonia) + O=C(O)C=CCC1CC1,hydrolysis of the C(=O)-N bond,0.018
NC(=O)C=CCC1CC1 + O (water) -> NC(=O)CC(O)CC1CC1,addition of water to the C=C bond,-0.521
NC(=O)C=CCC1CC1 + [H][H] (hydrogen) -> NC(=O)CCCC1CC1,hydrogenation of the C=C bond,-1.188
NC(=O)C=CCC1CC1 + Cl (hydrogen chloride) -> NC(=O)CC(Cl)CC1CC1,addition of hydrogen chloride to the C=C bond,-0.639
NC(=O)C=CCC1CC1 + O (water) -> NC(=O)C(O)CCC1CC1,addition of water to the C=C bond,-0.434
NC(=O)C=CCC1CC1 + ClCl (chlorine) -> NC(=O)C=CC(Cl)C1CC1 + Cl (hydrogen chloride),chlorination of a saturated carbon,-1.302
CC(C)(O)C#N -> C=C(C)C#N + O (water),loss of water,0.418
CC(C)(O)C#N + O (water) -> CC(C)(O)C(N)=O,addition of water to the C≡N bond,-0.930
CC(C)(O)C#N + C (methane) -> CC (ethane) + CC(O)C#N,exchange of groups with methane,0.315
CC(C)(O)C#N + C (methane) -> CC#N (acetonitrile) + CC(C)O (2-propanol),exchange of groups with methane,0.069
CC(C)(O)C#N + ClCl (chlorine) -> CC(O)(C#N)CCl + Cl (hydrogen chloride),chlorination of a saturated carbon,-1.178
CCC#CCC(N)=O + ClCl (chlorine) -> CCC#CC(Cl)C(N)=O + Cl (hydrogen chloride),chlorination of a saturated carbon,-1.013
CCC#CCC(N)=O + O (water) -> CCC#CCC(=O)O + N (ammonia),hydrolysis of the C(=O)-N bond,0.160
CCC#CCC(N)=O + [H][H] (hydrogen) -> CCC=CCC(N)=O,hydrogenation of the C#C bond to C=C,-1.663
CCC#CCC(N)=O + C (methane) -> C#CCC (ethylacetylene) + CCC(N)=O,exchange of groups with methane,0.285
CCC#CCC(N)=O + ClCl (chlorine) -> CC(Cl)C#CCC(N)=O + Cl (hydrogen chloride),chlorination of a saturated carbon,-1.220
CCC#CCC(N)=O + C (methane) -> C#CCC(N)=O + CCC (propane),exchange of groups with methane,0.291
CP(C)C=CC=CC=O + Br (hydrogen bromide) -> CP(C)C=CCC(Br)C=O,addition of hydrogen bromide to the C=C bond,-0.311
CP(C)C=CC=CC=O + Br (hydrogen bromide) -> CP(C)CC(Br)C=CC=O,addition of hydrogen bromide to the C=C bond,-0.501
CP(C)C=CC=CC=O + CN (methylamine) -> CN=CC=CC=CP(C)C + O (water),imine formation with methylamine,-0.257
CP(C)C=CC=CC=O + CO (methanol) -> COC(O)C=CC=CP(C)C,addition of methanol to the carbonyl group,-0.332
CP(C)C=CC=CC=O + OO (hydrogen peroxide) -> CP(C)C=CC=CC(=O)O + O (water),oxidation of the C(=O)-H group with hydrogen peroxide,-3.767
CP(C)C=CC=CC=O + O (water) -> CP(C)C=CC=CC(O)O,hydration of the carbonyl group,-0.129
CP(C)C=CC=CC=O + Cl (hydrogen chloride) -> CP(C)C=CCC(Cl)C=O,addition of hydrogen chloride to the C=C bond,-0.235
CP(C)C=CC=CC=O + BrBr (bromine) -> CP(C)C(Br)C(Br)C=CC=O,addition of bromine to the C=C bond,-0.894
OC1CCC(Br)CC1 -> OC1CC=CCC1 + Br (hydrogen bromide),loss of hydrogen bromide,0.796
OC1CCC(Br)CC1 -> O=C1CCC(Br)CC1 + [H][H] (hydrogen),loss of hydrogen from the alcohol,0.668
OC1CCC(Br)CC1 + N (ammonia) -> NC1CCC(O)CC1 + Br (hydrogen bromide),exchange of bromine for amino,0.240
OC1CCC(Br)CC1 + Cl (hydrogen chloride) -> OC1CCC(Cl)CC1 + Br (hydrogen bromide),exchange of bromine for chlorine,0.083
OC1CCC(Br)CC1 + ClCl (chlorine) -> OC1CCC(Cl)(Br)CC1 + Cl (hydrogen chloride),chlorination of a saturated carbon,-1.242
OC1CCC(Br)CC1 -> BrC1CC=CCC1 + O (water),loss of water,0.468
OC1CCC(Br)CC1 + ClCl (chlorine) -> OC1CCC(Br)CC1Cl + Cl (hydrogen chloride),chlorination of a saturated carbon,-1.397